# Conformers (computed, isolated molecules, atoms numbered as in the SMILES, hydrogens last, machine-learned potential, ±0.004 eV)

## OCCc1ccc2c(F)cccc2c1

conformer: shape | ΔE (eV)
1: H15-O1-C2-C3 58°; O1-C2-C3-C4 -63°; C2-C3-C4-C5 -81° | 0.000
2: H15-O1-C2-C3 179°; O1-C2-C3-C4 178°; C2-C3-C4-C5 -79° | 0.055
3: H15-O1-C2-C3 65°; O1-C2-C3-C4 176°; C2-C3-C4-C5 -83° | 0.062
4: H15-O1-C2-C3 -172°; O1-C2-C3-C4 69°; C2-C3-C4-C5 -75° | 0.065
5: H15-O1-C2-C3 171°; O1-C2-C3-C4 -67°; C2-C3-C4-C5 -85° | 0.068

## OCCc1ccc2c(c1)[C@H](NC[C@H]1NCN[C@H]3CCC[C@H]13)CCN2

1: H25-O1-C2-C3 61°; O1-C2-C3-C4 178°; C2-C3-C4-C5 -96°; C8-C10-N11-C12 -61°; C10-N11-C12-C13 -173°; C12 on C13 equatorial; C18 on C17 equatorial; C20 on C21 equatorial | 0.000
2: H25-O1-C2-C3 54°; O1-C2-C3-C4 57°; C2-C3-C4-C5 -115°; C8-C10-N11-C12 -59°; C10-N11-C12-C13 -173°; C12 on C13 equatorial; C18 on C17 equatorial; C20 on C21 equatorial | 0.026
3: H25-O1-C2-C3 176°; O1-C2-C3-C4 -68°; C2-C3-C4-C5 -104°; C8-C10-N11-C12 155°; C10-N11-C12-C13 178°; C12 on C13 equatorial; C18 on C17 equatorial; C20 on C21 equatorial | 0.027
4: H25-O1-C2-C3 59°; O1-C2-C3-C4 -52°; C2-C3-C4-C5 -57°; C8-C10-N11-C12 -108°; C10-N11-C12-C13 96°; C12 on C13 equatorial; C18 on C17 equatorial; C20 on C21 equatorial; hydrogen bond N16-H···O1 2.19 Å | 0.098
5: H25-O1-C2-C3 -62°; O1-C2-C3-C4 -178°; C2-C3-C4-C5 -88°; C8-C10-N11-C12 170°; C10-N11-C12-C13 -60°; C12 on C13 equatorial; C18 on C17 equatorial; C20 on C21 equatorial | 0.209

## OCCc1ccc2c(c1)[C@H](NC[C@H]1NCN[C@H]3CCC[C@@H]13)CCN2

1: H25-O1-C2-C3 93°; O1-C2-C3-C4 -66°; C2-C3-C4-C5 -102°; C8-C10-N11-C12 55°; C10-N11-C12-C13 -97°; C12 on C13 axial; C18 on C17 axial; C20 on C21 equatorial; hydrogen bond O1-H···N14 1.88 Å | 0.000
2: H25-O1-C2-C3 -172°; O1-C2-C3-C4 66°; C2-C3-C4-C5 -98°; C8-C10-N11-C12 76°; C10-N11-C12-C13 -70°; C12 on C13 equatorial; C18 on C17 equatorial; C20 on C21 axial | 0.003
3: H25-O1-C2-C3 57°; O1-C2-C3-C4 -61°; C2-C3-C4-C5 92°; C8-C10-N11-C12 159°; C10-N11-C12-C13 -67°; C12 on C13 equatorial; C18 on C17 equatorial; C20 on C21 axial | 0.016
4: H25-O1-C2-C3 61°; O1-C2-C3-C4 177°; C2-C3-C4-C5 -95°; C8-C10-N11-C12 178°; C10-N11-C12-C13 -168°; C12 on C13 equatorial; C18 on C17 equatorial; C20 on C21 axial | 0.040
5: H25-O1-C2-C3 62°; O1-C2-C3-C4 62°; C2-C3-C4-C5 -99°; C8-C10-N11-C12 71°; C10-N11-C12-C13 167°; C12 on C13 equatorial; C18 on C17 equatorial; C20 on C21 axial | 0.052

## OCCc1ccc2c(c1)C[C@H]1CCCCC[C@H]21

1: H18-O1-C2-C3 56°; O1-C2-C3-C4 -61°; C2-C3-C4-C5 -82° | 0.000
2: H18-O1-C2-C3 54°; O1-C2-C3-C4 -62°; C2-C3-C4-C5 97° | 0.035
3: H18-O1-C2-C3 -57°; O1-C2-C3-C4 62°; C2-C3-C4-C5 82° | 0.037
4: H18-O1-C2-C3 179°; O1-C2-C3-C4 -180°; C2-C3-C4-C5 97° | 0.062
5: H18-O1-C2-C3 63°; O1-C2-C3-C4 178°; C2-C3-C4-C5 -88° | 0.062

## OCCc1ccc2c(c1)C[C@H]1CCCCC[C@@H]21

1: H18-O1-C2-C3 -55°; O1-C2-C3-C4 62°; C2-C3-C4-C5 -97° | 0.000
2: H18-O1-C2-C3 56°; O1-C2-C3-C4 -62°; C2-C3-C4-C5 -82° | 0.046
3: H18-O1-C2-C3 65°; O1-C2-C3-C4 178°; C2-C3-C4-C5 91° | 0.060
4: H18-O1-C2-C3 63°; O1-C2-C3-C4 178°; C2-C3-C4-C5 -87° | 0.061
5: H18-O1-C2-C3 -57°; O1-C2-C3-C4 61°; C2-C3-C4-C5 82° | 0.067

## OCCc1ccc2c(ccc3ccccc32)c1

1: H18-O1-C2-C3 57°; O1-C2-C3-C4 -63°; C2-C3-C4-C5 -81° | 0.000
2: H18-O1-C2-C3 179°; O1-C2-C3-C4 178°; C2-C3-C4-C5 -86° | 0.058
3: H18-O1-C2-C3 64°; O1-C2-C3-C4 178°; C2-C3-C4-C5 82° | 0.064
4: H18-O1-C2-C3 172°; O1-C2-C3-C4 -68°; C2-C3-C4-C5 -90° | 0.074
5: H18-O1-C2-C3 71°; O1-C2-C3-C4 65°; C2-C3-C4-C5 -80° | 0.102